Effects of one substituent (calculated, gas phase, 298.15 K, machine-learned potential, ±0.5 kcal/mol):

Bond dissociation enthalpy

substituent: molecule | product | bond dissociation enthalpy (kcal/mol)
dimethylamino: C=CC(C=O)N(C)C | C=CC([C]=O)N(C)C + [H] | 88.5
amino: C=CC(N)C=O | C=CC(N)[C]=O + [H] | 89.0
allyl: C=CCC(C=C)C=O | C=CCC([C]=O)C=C + [H] | 89.5
trifluoromethoxy: C=CC(C=O)OC(F)(F)F | C=CC([C]=O)OC(F)(F)F + [H] | 90.6
cyano: C=CC(C#N)C=O | C=CC([C]=O)C#N + [H] | 91.0

Deprotonation enthalpy

substituent: molecule | product | deprotonation enthalpy (kcal/mol)
nitro: NC(=O)c1ccc([N+](=O)[O-])[nH]1 | NC(=O)c1ccc([N+](=O)[O-])[n-]1 | 324.1
methylthio: CSc1ccc(C(N)=O)[nH]1 | CSc1ccc(C(N)=O)[n-]1 | 340.8
benzyl: NC(=O)c1ccc(Cc2ccccc2)[nH]1 | NC(=O)c1ccc(Cc2ccccc2)[n-]1 | 341.8
dimethylamino: CN(C)c1ccc(C(N)=O)[nH]1 | CN(C)c1ccc(C(N)=O)[n-]1 | 343.0
H: NC(=O)c1ccc[nH]1 | NC(=O)c1ccc[n-]1 | 345.2